Conformers (computed, isolated molecules, atoms numbered as in the SMILES, hydrogens last, ±0.004 eV):

Brc1nccc(C2CC2)n1

conformer	shape	relative energy (eV)
1	C5-C6-C7-C8 146°	0.000
2	C5-C6-C7-C8 -34°	0.085

OCNNc1cccnn1

conformer	shape	relative energy (eV)
1	H11-O1-C2-N3 81°; O1-C2-N3-N4 -60°; C2-N3-N4-C5 -144°; N3-N4-C5-C6 29°	0.000
2	H11-O1-C2-N3 -77°; O1-C2-N3-N4 -55°; C2-N3-N4-C5 -96°; N3-N4-C5-C6 -29°	0.025
3	H11-O1-C2-N3 -57°; O1-C2-N3-N4 -75°; C2-N3-N4-C5 -65°; N3-N4-C5-C6 164°	0.072
4	H11-O1-C2-N3 -60°; O1-C2-N3-N4 -179°; C2-N3-N4-C5 -92°; N3-N4-C5-C6 -31°	0.113